Bonds broken and formed (calculated, gas phase, 298.15 K, bond dissociation enthalpies in kJ/mol, ±2 kJ/mol)

CC(C)(C)c1cnnnc1 + chloromethane (CCl) → Cc1cnnnc1 + CC(C)(C)Cl: ΔH -25.7 kJ/mol
  broken: C-C in CC(C)(C)c1cnnnc1 414.5, C-Cl in chloromethane (CCl) 349.7
  formed: C-C in Cc1cnnnc1 432.6, C-Cl in CC(C)(C)Cl 357.3